# Tautomers (computed, gas phase, 298.15 K, ±2 kJ/mol)

tautomer A: tautomer B; ΔH (A to B) (kJ/mol); ΔG (A to B) (kJ/mol)
O=[N+]([O-])COCS: [O-][N+](O)=COCS; 56; 57
O=[N+]([O-])COCO: [O-][N+](O)=COCO; 49; 48
NC(=O)CN(C=O)CCC(=O)O: N=C(O)CN(C=O)CC=C(O)O; 127; 134
NC(=O)CN(C=O)CCC(=O)O: N=C(O)CN(C=O)CCC(=O)O; 60; 58
NC(=O)CN(C=O)CCC(=O)O: NC(=O)CN(C=O)CC=C(O)O; 74; 80
NC(=O)CN(C=O)CCC(=O)O: NC(O)=CN(C=O)CC=C(O)O; 189; 189
CC(=O)C(=O)CN(C)C: C=C(O)C(=O)CN(C)C; 18; 24
CC(=O)C(=O)CN(C)C: C=C(O)C(O)=CN(C)C; 51; 56
CC(=O)C(=O)CN(C)C: CC(=O)C(O)=CN(C)C; -17; -15
CC(C)(C)C1CCN(Br)C(=O)C1: CC(C)(C)C1C=C(O)N(Br)CC1; 81; 82
CS(=O)(=O)CC(=O)OCCl: CS(=O)(=O)C=C(O)OCCl; 61; 64
CC(=O)C1=CCCC1C(N)=O: C=C(O)C1C=CCC1=C(N)O; 157; 159
CC(=O)C1=CCCC1C(N)=O: CC(=O)C1C=CCC1C(=N)O; 68; 71
CC(=O)C1=CCCC1C(N)=O: CC(=O)C1=CCCC1=C(N)O; 73; 72
CC(=O)C1=CCCC1C(N)=O: C=C(O)C1C=CCC1C(=N)O; 122; 126
COC(=O)OC[N+](=O)[O-]: COC(=O)OC=[N+]([O-])O; 72; 70